Conformers of CC(=O)C[C@H](CN)CCN, computed (isolated molecules, atoms numbered as in the SMILES, hydrogens last, machine-learned potential, ±0.004 eV)

| conformer | shape | energy above the lowest (eV) |
| --- | --- | --- |
| 1 | C1-C2-C4-C5 -174°; C2-C4-C5-C6 -162°; C4-C5-C6-N7 63°; C5-C6-N7-H19 69°; C4-C5-C8-C9 -164° | 0.000 |
| 2 | C1-C2-C4-C5 -170°; C2-C4-C5-C6 -164°; C4-C5-C6-N7 -64°; C5-C6-N7-H19 170°; C4-C5-C8-C9 -177° | 0.020 |
| 3 | C1-C2-C4-C5 166°; C2-C4-C5-C6 73°; C4-C5-C6-N7 171°; C5-C6-N7-H19 -165°; C4-C5-C8-C9 -51° | 0.024 |
| 4 | C1-C2-C4-C5 -170°; C2-C4-C5-C6 -165°; C4-C5-C6-N7 -64°; C5-C6-N7-H19 -73°; C4-C5-C8-C9 -177° | 0.027 |
| 5 | C1-C2-C4-C5 166°; C2-C4-C5-C6 73°; C4-C5-C6-N7 170°; C5-C6-N7-H19 67°; C4-C5-C8-C9 -51° | 0.029 |